## Computed bond dissociation enthalpies (isolated molecules, 298.15 K, machine-learned potential, ±0.5 kcal/mol)

### COc1cccnc1N(C)C

bond: radicals formed, bond dissociation enthalpy (kcal/mol)
- C-H: COc1c[c]cnc1N(C)C + [H], 113.6
- C-H: COc1[c]ccnc1N(C)C + [H], 111.7
- C-H: COc1cc[c]nc1N(C)C + [H], 108.1
- C-H: [CH2]Oc1cccnc1N(C)C + [H], 97.5
- C-O: C[O] + CN(C)c1[c]cccn1, 96.2
- C-H: [CH2]N(C)c1ncccc1OC + [H], 92.1
- C-N: COc1[c]nccc1 + C[N]C, 90.9
- C-N: C[N]c1ncccc1OC + [CH3], 71.3
- C-O: [CH3] + CN(C)c1ncccc1[O], 54.3

### COc1cccnc1O

- C-H: COc1c[c]cnc1O + [H], 114.1
- C-H: COc1[c]ccnc1O + [H], 112.8
- C-O: COc1[c]nccc1 + [OH], 110.7
- C-H: COc1cc[c]nc1O + [H], 109.7
- C-O: C[O] + Oc1[c]cccn1, 100.6
- C-H: [CH2]Oc1cccnc1O + [H], 97.9
- O-H: COc1cccnc1[O] + [H], 90.4
- C-O: [CH3] + [O]c1cccnc1O, 58.7

### COc1cccnc1OC(C)=O

- C-H: COc1c[c]cnc1OC(C)=O + [H], 113.7
- C-H: COc1[c]ccnc1OC(C)=O + [H], 112.8
- C-H: COc1cc[c]nc1OC(C)=O + [H], 109.6
- C-O: C[O] + CC(=O)Oc1[c]cccn1, 101.8
- C-H: [CH2]C(=O)Oc1ncccc1OC + [H], 98.7
- C-H: [CH2]Oc1cccnc1OC(C)=O + [H], 98.0
- C-O: COc1[c]nccc1 + CC([O])=O, 96.0
- C-C: COc1cccnc1O[C]=O + [CH3], 94.0
- C-O: COc1cccnc1[O] + C[C]=O, 75.8
- C-O: [CH3] + CC(=O)Oc1ncccc1[O], 64.2

### COc1ncccc1Br

- C-H: COc1nc[c]cc1Br + [H], 114.5
- C-H: COc1ncc[c]c1Br + [H], 113.6
- C-H: COc1n[c]ccc1Br + [H], 108.6
- C-O: C[O] + Brc1[c]nccc1, 104.5
- C-H: [CH2]Oc1ncccc1Br + [H], 98.9
- C-Br: COc1[c]cccn1 + [Br], 82.0
- C-O: [CH3] + [O]c1ncccc1Br, 72.6

### COc1ncccc1C#N

- C-C: COc1[c]cccn1 + [C]#N, 134.2
- C-H: COc1nc[c]cc1C#N + [H], 115.3
- C-H: COc1ncc[c]c1C#N + [H], 114.2
- C-H: COc1n[c]ccc1C#N + [H], 108.4
- C-O: C[O] + N#Cc1[c]nccc1, 105.9
- C-H: [CH2]Oc1ncccc1C#N + [H], 99.3
- C-O: [CH3] + N#Cc1cccnc1[O], 75.6

### COc1ncccc1C(=O)O

- C-H: COc1ncc[c]c1C(=O)O + [H], 115.3
- C-H: COc1nc[c]cc1C(=O)O + [H], 115.0
- O-H: COc1ncccc1C([O])=O + [H], 109.8
- C-O: COc1ncccc1[C]=O + [OH], 109.4
- C-H: COc1n[c]ccc1C(=O)O + [H], 108.7
- C-C: COc1[c]cccn1 + O=[C]O, 106.5
- C-O: C[O] + O=C(O)c1[c]nccc1, 104.1
- C-H: [CH2]Oc1ncccc1C(=O)O + [H], 100.0
- C-O: [CH3] + [O]c1ncccc1C(=O)O, 71.8

### COc1ncccc1C(C)(C)C

- C-H: COc1nc[c]cc1C(C)(C)C + [H], 114.2
- C-H: COc1ncc[c]c1C(C)(C)C + [H], 110.7
- C-H: COc1n[c]ccc1C(C)(C)C + [H], 108.2
- C-H: [CH2]C(C)(C)c1cccnc1OC + [H], 102.4
- C-O: C[O] + CC(C)(C)c1[c]nccc1, 101.6
- C-C: COc1[c]cccn1 + C[C](C)C, 99.5
- C-H: [CH2]Oc1ncccc1C(C)(C)C + [H], 98.4
- C-C: COc1ncccc1[C](C)C + [CH3], 76.8
- C-O: [CH3] + CC(C)(C)c1cccnc1[O], 71.2

### COc1ncccc1C1CC1

- C-H: COc1nc[c]cc1C1CC1 + [H], 114.3
- C-C: COc1[c]cccn1 + [CH]1CC1, 114.1
- C-H: COc1ncc[c]c1C1CC1 + [H], 111.8
- C-H: COc1ncccc1C1[CH]C1 + [H], 108.4
- C-H: COc1n[c]ccc1C1CC1 + [H], 108.3
- C-O: C[O] + [c]1ncccc1C1CC1, 102.7
- C-H: [CH2]Oc1ncccc1C1CC1 + [H], 98.3
- C-H: COc1ncccc1[C]1CC1 + [H], 96.9
- C-O: [CH3] + [O]c1ncccc1C1CC1, 69.5